A distorted molecule: calculated positions (Å) and forces (eV/Å, ±0.009); atoms in the order of the SMILES, hydrogens last

CC(=O)CC(=S)OCCCl

Energy above the relaxed shape: 1.171 eV

19
positions, forces
C -2.683 -1.855 -0.397 0.002 -0.009 0.045
C -1.578 -0.837 -0.322 -0.019 0.083 -0.192
O -1.192 -0.221 -1.287 0.011 -0.055 0.056
C -0.972 -0.630 1.063 -0.078 0.460 0.222
C 0.077 0.438 1.040 0.114 3.531 0.947
S -0.216 2.270 1.646 0.884 -5.024 -1.693
O 1.194 -0.061 0.513 -1.047 0.788 0.573
C 2.287 0.826 0.233 0.234 0.214 -0.022
C 2.051 1.493 -1.103 -0.022 -0.003 -0.050
Cl 3.474 2.493 -1.486 -0.021 -0.036 0.023
H -3.050 -1.924 -1.415 0.013 0.007 0.003
H -2.314 -2.827 -0.067 0.000 -0.002 -0.001
H -3.494 -1.572 0.274 -0.008 0.005 0.001
H -1.764 -0.362 1.759 -0.020 0.022 0.015
H -0.536 -1.578 1.385 0.063 0.037 0.016
H 2.381 1.562 1.029 -0.091 -0.013 0.017
H 3.167 0.190 0.199 -0.005 -0.012 -0.002
H 1.933 0.758 -1.892 0.010 0.004 -0.002
H 1.184 2.144 -1.072 -0.017 0.002 0.042